## Proton affinities (computed, gas phase, 298.15 K, machine-learned potential, ±0.8 kcal/mol)

### COC(=O)n1cnc(S(=O)(=O)C2CCCCCN(CN)C2)n1

ion formed                                    atom  proton affinity (kcal/mol)
COC(=O)n1cnc(S(=O)(=O)C2CCCCC[NH+](CN)C2)n1   N     240.8
COC(=O)n1cnc(S(=O)(=O)C2CCCCCN(C[NH3+])C2)n1  N     240.1
COC(=O)n1cnc(S(=O)(=O)C2CCCCCN(CN)C2)[nH+]1   N     209.7
COC(=[OH+])n1cnc(S(=O)(=O)C2CCCCCN(CN)C2)n1   O     195.7

### COC(=O)c1ccccc1C(=O)C1CCCSCC(C(=O)OC)C1

ion formed                                   atom  proton affinity (kcal/mol)
COC(=O)c1ccccc1C(=[OH+])C1CCCSCC(C(=O)OC)C1  O     220.8
COC(=O)c1ccccc1C(=O)C1CCC[SH+]CC(C(=O)OC)C1  S     212.9